Distorted molecules: calculated positions (Å) and forces (kJ/mol/Å, ±0.9); atoms in the order of the SMILES, hydrogens last

## S=C(Nc1cccs1)N[C@H]1CO1

Energy above the relaxed shape: 32.8 kJ/mol

atom,x (Å),y (Å),z (Å),Fx (kJ/mol/Å),Fy (kJ/mol/Å),Fz (kJ/mol/Å)
S1,-2.699,0.531,-1.888,15.8,16.4,-0.5
C2,-1.403,0.423,-0.848,-26.1,46.0,55.8
N3,-1.040,1.484,-0.029,62.6,-153.7,3.4
C4,0.083,1.481,0.838,-57.5,31.5,-51.1
C5,0.187,0.894,2.080,165.8,140.0,-204.4
C6,1.476,1.071,2.604,79.4,64.9,-37.4
C7,2.321,1.797,1.804,-28.7,24.3,-56.0
S8,1.549,2.287,0.319,-21.1,-78.6,112.3
N9,-0.702,-0.696,-0.671,191.0,-42.2,110.4
C10,-0.941,-1.915,-1.377,-290.2,108.7,17.2
C11,-0.062,-2.372,-2.421,50.8,55.5,-5.4
O12,-0.079,-2.908,-1.073,114.9,-130.4,25.5
H13,-1.532,2.309,-0.239,-44.0,100.1,-10.1
H14,-0.549,0.357,2.538,-189.1,-115.0,98.3
H15,1.775,0.737,3.558,25.3,-39.4,79.9
H16,3.342,2.105,1.980,-14.6,-10.2,11.5
H17,0.126,-0.717,-0.013,-138.2,14.9,-106.0
H18,-2.035,-2.176,-1.392,112.6,31.4,-8.0
H19,0.812,-1.757,-2.625,-17.9,-26.7,-12.3
H20,-0.473,-2.991,-3.190,9.1,-37.6,-23.2

## CO/C(Cc1ccc(F)cc1)=N/CN

Energy above the relaxed shape: 1085.7 kJ/mol

atom,x (Å),y (Å),z (Å),Fx (kJ/mol/Å),Fy (kJ/mol/Å),Fz (kJ/mol/Å)
C1,2.844,2.399,-0.278,-246.5,135.8,-128.4
O2,2.290,1.128,-0.152,317.1,-198.8,-90.3
C3,1.317,0.820,0.613,168.3,-790.8,-63.1
C4,1.104,-0.837,0.754,550.3,279.4,476.0
C5,0.124,-1.186,-0.132,-778.5,-533.4,-433.8
C6,-1.165,-1.940,0.315,968.5,496.2,446.3
C7,-2.241,-2.315,-0.135,817.2,406.9,-1326.9
C8,-1.925,-2.116,-1.727,-1.3,-11.6,105.0
F9,-2.826,-2.304,-2.670,-169.3,-67.8,-21.3
C10,-0.719,-1.623,-2.333,-1183.6,-489.2,-656.5
C11,0.108,-1.256,-1.566,1634.5,833.5,1052.7
N12,0.549,1.494,1.169,-248.6,624.8,313.6
C13,-0.537,1.194,2.032,-16.3,662.8,-566.2
N14,-1.688,1.517,1.215,-243.9,231.7,-97.3
H15,3.627,2.299,-1.014,51.4,15.2,47.5
H16,2.997,3.001,0.626,37.9,-71.1,-4.9
H17,1.982,2.827,-0.799,54.5,142.5,-13.1
H18,2.143,-1.232,0.538,-117.4,4.1,10.6
H19,1.013,-0.991,2.076,-31.7,7.6,-412.6
H20,-1.053,-1.835,1.300,-4.2,-42.2,432.2
H21,-3.026,-2.654,-0.050,-1323.3,-576.1,292.3
H22,-0.759,-1.513,-3.403,20.3,-9.8,-7.7
H23,1.220,-0.625,-1.826,-296.0,-189.7,-45.3
H24,-0.413,1.930,2.741,-46.1,145.7,192.1
H25,-0.508,0.357,2.467,-35.5,-673.3,266.4
H26,-1.757,2.649,0.904,67.4,-435.6,109.2
H27,-1.822,0.907,0.369,55.1,103.0,123.3